**Computed reaction enthalpies from bond strengths (isolated molecules, 298.15 K, bond dissociation enthalpies in kJ/mol, from a machine-learned potential, ±2 kJ/mol)**

CSc1cc2ccc(N)cc2o1 + ClCl -> NCl + CSc1cc2ccc(Cl)cc2o1: ΔH 15.3 kJ/mol
  broken: N-C in CSc1cc2ccc(N)cc2o1 434.5, Cl-Cl in ClCl 242.0
  formed: N-Cl in NCl 256.4, C-Cl in CSc1cc2ccc(Cl)cc2o1 404.8